**Geometry and vibrations, calculated (gas phase, Å, at the energy minimum)**

C=CC[C@@H]1C=C[C@@H](Br)C=C1, C9H11Br

21
C=CC[C@@H]1C=C[C@@H](Br)C=C1
H -1.813 -2.089 3.291
H -0.886 1.567 1.636
Br 2.675 0.007 -3.373
C 0.466 0.433 0.409
H 0.770 -2.025 -2.037
H 1.298 0.501 1.123
C 0.549 -0.892 -0.281
H 0.435 -1.772 0.339
C -0.835 0.552 1.232
H 0.816 2.310 -2.503
C 0.750 1.440 -1.864
C -1.811 -1.403 2.456
H 0.495 2.572 -0.128
C 0.875 0.114 -2.518
H 0.227 0.026 -3.386
H -2.579 -1.530 1.704
H -0.145 -0.338 3.126
C 0.579 1.577 -0.548
H -1.689 0.422 0.565
C 0.725 -1.038 -1.596
C -0.903 -0.433 2.355

Harmonic vibrations (cm^-1): 34, 69, 81, 134, 159, 237, 316, 349, 394, 447, 458, 560, 580, 636, 686, 758, 800, 844, 909, 940, 942, 944, 973, 995, 1004, 1020, 1041, 1069, 1118, 1132, 1171, 1188, 1225, 1241, 1280, 1326, 1335, 1363, 1394, 1424, 1448, 1458, 1489, 1677, 1694, 1722, 2982, 3025, 3080, 3105, 3138, 3147, 3157, 3170, 3189, 3191, 3238
Zero-point energy: 109.3 kcal/mol
Entropy at 298.15 K (vibrations below 60 cm^-1 counted as 60): 424.8 J/(mol K)
Rotational constants (GHz): 3.008, 0.374, 0.349

C[C@H]1CCNC[C@H](NC(=O)[C@@]23CCS[C@H]2CN(P(C)C)C3)N1, C15H29N4OPS

51
C[C@H]1CCNC[C@H](NC(=O)[C@@]23CCS[C@H]2CN(P(C)C)C3)N1
H 3.283 2.594 2.931
C 1.813 -1.005 1.322
H -1.017 -0.214 2.860
H -2.273 -0.341 -4.779
C -1.026 1.017 -1.042
H -0.027 0.621 -4.223
H -1.319 -1.415 -3.747
H -0.111 -1.567 3.562
N -1.182 3.475 -1.670
C -1.187 -3.161 1.546
H 1.886 -0.472 0.371
H 2.691 -0.926 4.782
H -1.076 4.140 -3.616
N -0.648 0.237 0.112
C -0.676 -4.026 0.365
H -1.617 2.203 -4.789
H -1.193 2.725 0.248
C -1.071 -1.038 0.272
O -1.902 -1.541 -0.470
C 0.987 -2.267 1.213
C -0.466 -1.824 1.450
H 2.001 2.523 1.720
H 3.809 -0.455 3.482
H -2.267 -3.057 1.482
H -2.625 -0.469 -3.046
H 2.822 -1.212 1.679
C -1.529 2.040 -3.713
C -0.851 0.686 -3.507
P 1.696 0.850 3.449
H 3.331 1.345 1.677
C 3.084 -0.087 4.209
C -1.826 -0.452 -3.789
N 1.026 -0.226 2.311
C -0.824 3.234 -3.064
C 2.673 1.920 2.330
H -0.526 -5.060 0.665
C -0.226 -0.938 2.671
N -0.219 0.585 -2.184
H 0.258 3.109 -3.120
H 0.035 0.596 0.766
H 0.030 -0.385 -2.034
H -0.929 -3.633 2.494
H -2.099 0.864 -1.209
C -0.735 2.484 -0.714
H 0.350 2.570 -0.606
H 1.242 -2.887 2.078
H -1.365 -3.981 -0.472
S 0.935 -3.337 -0.227
H -2.555 2.000 -3.330
H 3.602 0.576 4.904
H -2.186 3.582 -1.602

Harmonic vibrations (cm^-1): 22, 24, 28, 52, 57, 81, 99, 125, 136, 143, 169, 178, 187, 210, 218, 222, 236, 240, 259, 291, 299, 314, 323, 336, 355, 360, 368, 391, 407, 433, 455, 486, 497, 505, 548, 564, 603, 646, 674, 683, 704, 716, 750, 757, 765, 786, 805, 811, 821, 829, 864, 875, 879, 905, 917, 942, 961, 965, 973, 983, 991, 993, 1020, 1046, 1049, 1069, 1081, 1091, 1109, 1118, 1130, 1144, 1159, 1167, 1187, 1196, 1201, 1216, 1222, 1227, 1245, 1246, 1258, 1283, 1285, 1311, 1313, 1321, 1329, 1332, 1339, 1345, 1359, 1374, 1375, 1384, 1388, 1393, 1396, 1411, 1417, 1462, 1466, 1475, 1476, 1478, 1479, 1483, 1488, 1491, 1492, 1500, 1517, 1521, 1524, 1535, 1567, 1718, 2994, 3002, 3010, 3011, 3016, 3020, 3024, 3026, 3028, 3033, 3041, 3057, 3068, 3074, 3087, 3087, 3091, 3094, 3104, 3111, 3113, 3114, 3120, 3125, 3129, 3159, 3506, 3508, 3521
Zero-point energy: 279.8 kcal/mol
Entropy at 298.15 K (vibrations below 60 cm^-1 counted as 60): 664.3 J/(mol K)
Rotational constants (GHz): 0.311, 0.185, 0.132

C[C@H]1CCNC[C@@H](NC(=O)[C@]23CCS[C@H]2CN(P(C)C)C3)N1, C15H29N4OPS

51
C[C@H]1CCNC[C@@H](NC(=O)[C@]23CCS[C@H]2CN(P(C)C)C3)N1
C 3.406 2.465 2.302
H -0.119 -0.423 0.555
H -3.132 0.169 -4.220
O -0.490 2.652 0.974
C 1.891 2.428 2.445
P 2.094 -2.666 1.862
C -2.642 -1.319 -2.767
H -3.705 -1.485 -2.576
H -3.305 2.596 -3.965
H -2.709 3.400 -2.509
H -3.552 -0.771 -0.523
N 1.715 -1.063 1.279
H -2.322 -1.416 0.539
C 2.096 -3.545 0.257
H -2.599 1.122 0.453
H -3.630 1.173 -1.953
H 0.546 -0.320 2.884
C -2.554 2.553 -3.178
N -0.673 0.425 0.622
C 2.800 -0.429 0.516
N -1.946 -1.601 -1.515
H 2.105 -4.617 0.458
H 3.835 3.417 2.607
C 2.355 1.037 0.397
H -1.569 2.655 -3.637
H 2.294 -0.059 3.067
C -2.474 -0.852 -0.385
H 3.892 1.669 2.867
C 1.463 -0.087 2.346
C -2.635 1.240 -2.419
H 0.428 -4.219 2.638
H -0.958 -1.410 -1.628
H -2.339 -2.072 -3.497
N -1.577 1.224 -1.404
C -0.017 1.527 1.054
H 1.588 2.321 3.488
H 0.159 -2.631 3.344
H 1.211 -3.297 -0.331
C -1.891 0.546 -0.156
H 3.755 -0.480 1.056
C -2.442 0.066 -3.377
H 1.457 3.347 2.055
H -1.427 0.149 -3.775
S 3.700 2.243 0.530
C 0.420 -3.150 2.424
H -0.331 -2.943 1.659
H 2.925 -0.905 -0.455
H -1.324 2.174 -1.157
C 1.384 1.258 1.608
H 2.994 -3.307 -0.310
H 1.848 1.210 -0.551

Harmonic vibrations (cm^-1): 16, 20, 32, 34, 62, 80, 94, 111, 131, 157, 167, 184, 192, 201, 221, 229, 238, 244, 259, 274, 288, 298, 304, 338, 341, 368, 390, 408, 436, 447, 457, 478, 512, 536, 545, 573, 650, 684, 692, 706, 715, 724, 731, 752, 781, 823, 828, 842, 850, 855, 869, 878, 894, 907, 915, 937, 948, 962, 967, 971, 989, 1004, 1007, 1012, 1024, 1054, 1058, 1075, 1099, 1108, 1118, 1139, 1152, 1161, 1179, 1194, 1204, 1219, 1222, 1231, 1249, 1258, 1273, 1283, 1295, 1302, 1312, 1315, 1318, 1323, 1327, 1343, 1360, 1366, 1370, 1377, 1381, 1396, 1406, 1409, 1415, 1459, 1467, 1470, 1471, 1483, 1486, 1490, 1496, 1498, 1506, 1507, 1507, 1509, 1516, 1522, 1576, 1727, 2949, 2956, 2969, 2990, 3016, 3025, 3026, 3029, 3032, 3033, 3046, 3052, 3064, 3080, 3086, 3092, 3100, 3105, 3108, 3115, 3117, 3118, 3122, 3128, 3130, 3130, 3457, 3510, 3510
Zero-point energy: 279.7 kcal/mol
Entropy at 298.15 K (vibrations below 60 cm^-1 counted as 60): 663.4 J/(mol K)
Rotational constants (GHz): 0.298, 0.181, 0.134

COc1ccc(C=C=Cc2ccc(F)cc2)cc1, C16H13FO

31
COc1ccc(C=C=Cc2ccc(F)cc2)cc1
C 1.374 0.789 2.892
C -0.389 0.452 -2.724
F -0.397 3.013 5.862
C -0.469 -2.176 -1.859
C -1.024 -0.518 -3.509
C -2.221 -1.028 -5.479
C 0.774 -1.623 0.207
C 2.033 0.011 1.830
H 3.207 1.685 3.551
H 0.675 -2.668 0.487
C 0.184 2.286 4.893
H -1.674 1.430 4.278
H 2.132 3.030 5.351
C -0.007 0.723 3.104
H -1.547 -2.604 -3.659
O -1.568 -0.070 -4.670
H -0.371 1.472 -3.080
H -1.532 -1.812 -5.797
H -0.505 -3.205 -1.526
C -0.609 1.469 4.104
C 0.165 -1.224 -1.070
H 0.682 0.858 -0.923
C 2.138 1.624 3.706
C 0.195 0.102 -1.525
H -2.582 -0.489 -6.348
C -1.064 -1.837 -3.075
H -3.065 -1.479 -4.953
H 3.104 0.147 1.724
H -0.610 0.081 2.475
C 1.419 -0.818 1.019
C 1.550 2.380 4.715

Harmonic vibrations (cm^-1): 21, 25, 29, 68, 84, 109, 164, 196, 217, 264, 280, 322, 347, 349, 409, 417, 422, 428, 440, 495, 510, 542, 578, 621, 642, 659, 708, 733, 762, 776, 784, 823, 830, 848, 850, 858, 859, 905, 948, 958, 980, 983, 1029, 1033, 1078, 1087, 1114, 1129, 1176, 1183, 1193, 1214, 1219, 1224, 1266, 1277, 1293, 1316, 1323, 1338, 1353, 1422, 1453, 1477, 1482, 1506, 1518, 1550, 1556, 1628, 1641, 1657, 1662, 1996, 3022, 3090, 3132, 3135, 3160, 3175, 3180, 3183, 3185, 3206, 3214, 3216, 3221
Zero-point energy: 152.6 kcal/mol
Entropy at 298.15 K (vibrations below 60 cm^-1 counted as 60): 528.8 J/(mol K)
Rotational constants (GHz): 1.107, 0.135, 0.128

CN(C)[C@H]1O[C@@H]1Br, C4H8BrNO

15
CN(C)[C@H]1O[C@@H]1Br
H 0.466 2.305 -0.448
H 0.884 -1.599 0.929
C -0.018 -0.143 -1.039
H -1.383 -1.708 -0.166
N 0.709 0.299 0.087
C 0.388 1.673 0.434
H 1.106 2.026 1.172
H -0.061 0.597 -1.830
H -0.314 -0.561 1.744
O 0.248 -1.471 -1.496
Br -2.432 -1.170 -2.382
H 1.420 -0.265 1.951
H -0.620 1.779 0.855
C -1.053 -1.182 -1.050
C 0.661 -0.581 1.239

Harmonic vibrations (cm^-1): 78, 122, 185, 243, 256, 274, 345, 389, 433, 549, 739, 814, 878, 943, 1056, 1080, 1115, 1126, 1162, 1188, 1248, 1261, 1297, 1365, 1444, 1452, 1489, 1494, 1511, 1513, 1533, 2968, 2973, 3087, 3096, 3133, 3147, 3152, 3192
Zero-point energy: 76.2 kcal/mol
Entropy at 298.15 K (vibrations below 60 cm^-1 counted as 60): 375.2 J/(mol K)
Rotational constants (GHz): 4.495, 0.778, 0.730

C=C[C@H]1O[C@H]1c1ccc(OC)cc1, C11H12O2

25
C=C[C@H]1O[C@H]1c1ccc(OC)cc1
C 1.633 0.037 0.718
O 2.158 -0.673 -2.782
C -0.267 -0.300 2.294
C 0.205 -1.080 -1.387
C -0.370 -0.975 -0.120
H 2.198 0.464 1.537
C -2.647 2.602 1.940
H 0.412 -0.530 3.111
H -1.372 -1.345 0.048
C 2.214 -0.056 -0.532
C 1.462 -1.246 -3.871
C -1.387 0.607 2.617
H 0.556 -0.682 -4.101
H 3.222 0.290 -0.711
O -1.582 -0.811 2.477
C 0.329 -0.414 0.939
H -3.090 3.239 1.189
H -1.944 1.161 0.577
H 1.200 -2.286 -3.670
H -1.462 0.955 3.643
H 2.140 -1.201 -4.717
C 1.500 -0.617 -1.594
H -0.362 -1.528 -2.188
H -2.729 2.916 2.972
C -2.019 1.473 1.611

Harmonic vibrations (cm^-1): 40, 51, 96, 110, 149, 172, 255, 273, 296, 325, 349, 398, 425, 500, 509, 548, 581, 641, 701, 723, 762, 819, 832, 843, 863, 902, 942, 962, 973, 981, 1015, 1031, 1069, 1083, 1126, 1130, 1183, 1190, 1212, 1214, 1222, 1275, 1290, 1315, 1333, 1347, 1369, 1419, 1458, 1480, 1489, 1507, 1518, 1559, 1630, 1667, 1692, 3021, 3089, 3112, 3130, 3148, 3159, 3174, 3186, 3198, 3207, 3221, 3244
Zero-point energy: 128.3 kcal/mol
Entropy at 298.15 K (vibrations below 60 cm^-1 counted as 60): 453.7 J/(mol K)
Rotational constants (GHz): 1.784, 0.390, 0.374